Reaction enthalpies from bond strengths (calculated, gas phase, 298.15 K, bond dissociation enthalpies in kcal/mol, ±0.5 kcal/mol)

C#CCC(=O)N(C)CSC + water, O -> carboxymethylacetylene, C#CCC(=O)O + CNCSC
Broken: C-N in C#CCC(=O)N(C)CSC 92.9, O-H in water, O 118.6
Formed: C-O in carboxymethylacetylene, C#CCC(=O)O 109.0, N-H in CNCSC 95.1
ΔH = 211.5 - 204.1 = 7.4 kcal/mol